Computed bond strengths (isolated molecules, 298.15 K, some bonds left out, from a machine-learned potential, ±0.5 kcal/mol)

NCc1cccc(CCC(=O)O)c1

bond	radicals formed	bond dissociation enthalpy (kcal/mol)
C-N	amino radical, [NH2] + [CH2]c1cccc(CCC(=O)O)c1	73.5
C-C	[CH2]c1cccc(CN)c1 + [CH2]C(=O)O	74.4
C-H	N[CH]c1cccc(CCC(=O)O)c1 + hydrogen atom, [H]	79.8
C-H	NCc1cccc([CH]CC(=O)O)c1 + hydrogen atom, [H]	88.5
C-C	[CH2]Cc1cccc(CN)c1 + O=[C]O	93.9
C-H	NCc1cccc(C[CH]C(=O)O)c1 + hydrogen atom, [H]	94.2
C-C	[CH2]N + O=C(O)CCc1c[c]ccc1	95.3
N-H	[NH]Cc1cccc(CCC(=O)O)c1 + hydrogen atom, [H]	100.3
C-C	NCc1c[c]ccc1 + [CH2]CC(=O)O	103.2
O-H	NCc1cccc(CCC([O])=O)c1 + hydrogen atom, [H]	109.6
C-O	NCc1cccc(CC[C]=O)c1 + hydroxyl radical, [OH]	109.6
C-H	NCc1c[c]cc(CCC(=O)O)c1 + hydrogen atom, [H]	112.4
C-H	NCc1cc[c]c(CCC(=O)O)c1 + hydrogen atom, [H]	112.5
C-H	NCc1[c]c(CCC(=O)O)ccc1 + hydrogen atom, [H]	112.6
C-H	NCc1[c]ccc(CCC(=O)O)c1 + hydrogen atom, [H]	112.7

CC#Cc1ccc([N+](=O)[O-])cc1

bond	radicals formed	bond dissociation enthalpy (kcal/mol)
C-N	CC#Cc1cc[c]cc1 + O=[N+][O-]	73.9
C-H	[CH2]C#Cc1ccc([N+](=O)[O-])cc1 + hydrogen atom, [H]	88.6
C-H	CC#Cc1[c]cc([N+](=O)[O-])cc1 + hydrogen atom, [H]	114.6
C-H	CC#Cc1c[c]c([N+](=O)[O-])cc1 + hydrogen atom, [H]	115.6
C-C	methyl radical, [CH3] + [C]#Cc1ccc([N+](=O)[O-])cc1	125.7
C-C	[C]#CC + O=[N+]([O-])c1cc[c]cc1	140.1

Nc1ccc(-c2cc(=O)cco2)cc1

bond	radicals formed	bond dissociation enthalpy (kcal/mol)
N-H	[NH]c1ccc(-c2cc(=O)cco2)cc1 + hydrogen atom, [H]	91.2
C-N	amino radical, [NH2] + O=c1ccoc(-c2cc[c]cc2)c1	105.7
C-H	Nc1c[c]c(-c2cc(=O)cco2)cc1 + hydrogen atom, [H]	112.3
C-H	Nc1ccc(-c2cc(=O)c[c]o2)cc1 + hydrogen atom, [H]	112.3
C-H	Nc1[c]cc(-c2cc(=O)cco2)cc1 + hydrogen atom, [H]	113.6
C-H	Nc1ccc(-c2[c]c(=O)cco2)cc1 + hydrogen atom, [H]	115.3
C-H	Nc1ccc(-c2cc(=O)[c]co2)cc1 + hydrogen atom, [H]	116.5
C-C	Nc1cc[c]cc1 + O=c1c[c]occ1	122.1

CC(=O)C(=O)CCCO

bond	radicals formed	bond dissociation enthalpy (kcal/mol)
C-C	acetyl radical, C[C]=O + O=[C]CCCO	74.1
C-C	[CH2]C(=O)C(C)=O + [CH2]CO	84.0
C-C	methyl radical, [CH3] + O=[C]C(=O)CCCO	85.0
C-C	CC(=O)[C]=O + [CH2]CCO	85.6
C-C	[CH2]CC(=O)C(C)=O + [CH2]O	87.5
C-H	CC(=O)C(=O)[CH]CCO + hydrogen atom, [H]	90.2
C-H	CC(=O)C(=O)CC[CH]O + hydrogen atom, [H]	94.2
C-O	[CH2]CCC(=O)C(C)=O + hydroxyl radical, [OH]	95.4
C-H	[CH2]C(=O)C(=O)CCCO + hydrogen atom, [H]	95.8
C-H	CC(=O)C(=O)C[CH]CO + hydrogen atom, [H]	98.4
O-H	CC(=O)C(=O)CCC[O] + hydrogen atom, [H]	105.5

CN(C)CC(=O)OCC(C)(C)C

bond	radicals formed	bond dissociation enthalpy (kcal/mol)
C-N	C[N]C + [CH2]C(=O)OCC(C)(C)C	74.3
C-N	methyl radical, [CH3] + C[N]CC(=O)OCC(C)(C)C	80.0
C-H	CN(C)[CH]C(=O)OCC(C)(C)C + hydrogen atom, [H]	81.3
C-C	[CH2]N(C)C + CC(C)(C)CO[C]=O	83.4
C-C	[CH2]OC(=O)CN(C)C + tert-butyl radical, C[C](C)C	87.6
C-C	C[C](C)COC(=O)CN(C)C + methyl radical, [CH3]	88.7
C-H	[CH2]N(C)CC(=O)OCC(C)(C)C + hydrogen atom, [H]	93.0
C-O	CN(C)C[C]=O + CC(C)(C)C[O]	97.3
C-H	CN(C)CC(=O)O[CH]C(C)(C)C + hydrogen atom, [H]	98.8
C-H	[CH2]C(C)(C)COC(=O)CN(C)C + hydrogen atom, [H]	102.8

CN(C)C1CC(=O)N(C(F)(F)F)C1

bond	radicals formed	bond dissociation enthalpy (kcal/mol)
C-N	C[N]C + O=C1C[CH]CN1C(F)(F)F	78.8
C-N	methyl radical, [CH3] + C[N]C1CC(=O)N(C(F)(F)F)C1	79.2
C-H	CN(C)[C]1CC(=O)N(C(F)(F)F)C1 + hydrogen atom, [H]	91.3
C-H	[CH2]N(C)C1CC(=O)N(C(F)(F)F)C1 + hydrogen atom, [H]	93.8
C-H	CN(C)C1[CH]N(C(F)(F)F)C(=O)C1 + hydrogen atom, [H]	95.8
C-H	CN(C)C1[CH]C(=O)N(C(F)(F)F)C1 + hydrogen atom, [H]	96.7
C-N	CN(C)C1C[N]C(=O)C1 + F[C](F)F	101.4
C-F	CN(C)C1CC(=O)N([C](F)F)C1 + fluorine atom, [F]	125.1

CC(CC#N)OP(=O)(O)O

bond	radicals formed	bond dissociation enthalpy (kcal/mol)
C-C	C[CH]OP(=O)(O)O + [CH2]C#N	84.1
C-C	methyl radical, [CH3] + N#CC[CH]OP(=O)(O)O	92.7
C-H	CC([CH]C#N)OP(=O)(O)O + hydrogen atom, [H]	94.7
C-O	C[CH]CC#N + [O]P(=O)(O)O	96.4
C-H	C[C](CC#N)OP(=O)(O)O + hydrogen atom, [H]	98.9
C-H	[CH2]C(CC#N)OP(=O)(O)O + hydrogen atom, [H]	103.6
O-P	CC([O])CC#N + O=[P](O)O	115.5
O-H	CC(CC#N)OP([O])(=O)O + hydrogen atom, [H]	116.8
C-C	[CH2]C(C)OP(=O)(O)O + [C]#N	122.9
O-P	CC(CC#N)O[P](=O)O + hydroxyl radical, [OH]	124.8